Reaction enthalpies from bond strengths, calculated (isolated molecules, 298.15 K, bond dissociation enthalpies in kJ/mol, ±2 kJ/mol):

CCCC=CCCC + C (methane) → CCCC (butane) + C=CCCC; broken C-C in CCCC=CCCC 421.6, C-H in C (methane) 438.0; formed C-C in CCCC (butane) 373.9, C-H in C=CCCC 464.8; ΔH 859.6 - 838.7 = 20.9 kJ/mol

CC(C)CCCCl + F (hydrogen fluoride) → CC(CF)CCCCl + [H][H] (hydrogen); broken C-H in CC(C)CCCCl 424.8, F-H in F (hydrogen fluoride) 570.3; formed C-F in CC(CF)CCCCl 472.1, H-H in [H][H] (hydrogen) 435.4; ΔH 995.1 - 907.5 = 87.6 kJ/mol